**Enthalpies of homolysis of N#CC1CCN(C#N)C(=O)C1 (calculated, gas phase, 298.15 K, from a machine-learned potential, ±0.5 kcal/mol)**

bond: radicals formed | enthalpy of homolysis (kcal/mol)
C-C: [C]#N + N#CN1CC[CH]CC1=O | 115.9
C-N: N#CC1CC[N]C(=O)C1 + [C]#N | 114.4
C-H: N#C[C]1CCN(C#N)C(=O)C1 + hydrogen atom ([H]) | 90.4
C-H: N#CC1[CH]CN(C#N)C(=O)C1 + hydrogen atom ([H]) | 101.2
C-H: N#CC1C[CH]N(C#N)C(=O)C1 + hydrogen atom ([H]) | 94.5
C-H: N#CC1[CH]C(=O)N(C#N)CC1 + hydrogen atom ([H]) | 95.2